**Calculated geometry (gas phase, Å, at the energy minimum)**

COC(=O)/C=C/C=C/C=C/N(C)C, C10H15NO2

28
COC(=O)/C=C/C=C/C=C/N(C)C C10H15NO2
H -1.69 0.02 -4.05
H -3.83 2.91 -2.77
O 2.83 -2.81 3.78
H 3.89 -3.79 5.19
H -2.94 1.02 -4.81
C -1.33 1.68 -1.99
C -2.51 0.71 -3.86
H 4.49 -2.14 4.84
H -2.36 3.89 -2.78
H -3.28 0.17 -3.28
C 2.42 -1.61 3.34
C -2.86 3.05 -3.26
C 1.63 -1.74 2.11
C 0.35 -0.68 0.29
H 3.02 -2.35 5.80
H 0.14 -1.64 -0.16
H 0.12 1.40 0.19
H -1.09 2.60 -1.47
N -2.02 1.87 -3.16
C 3.61 -2.76 4.98
C -0.91 0.50 -1.48
O 2.67 -0.57 3.91
H 1.34 0.31 1.95
C -0.12 0.46 -0.29
H 1.47 -2.74 1.73
H -1.15 -0.43 -1.96
H -3.03 3.29 -4.30
C 1.13 -0.65 1.50

Rotational constants (GHz): 4.282, 0.170, 0.164

COC(=O)/C=C/C=C\C=C\N(C)C, C10H15NO2

28
COC(=O)/C=C/C=C\C=C\N(C)C C10H15NO2
H 3.12 -6.11 1.18
C -2.57 4.07 -1.43
C 1.74 -3.25 0.69
H 1.19 2.56 1.15
C -0.37 1.56 0.07
C 1.36 -0.85 0.77
C 2.14 -1.89 1.09
H 2.56 0.70 1.68
H -2.12 4.13 -2.43
H 2.27 -5.62 -0.31
H -2.19 4.89 -0.83
C 2.32 -5.51 0.77
O 0.75 -3.55 0.07
C -2.84 1.64 -1.39
C 1.65 0.52 1.12
H 0.45 -1.06 0.21
C 0.86 1.58 0.81
H -0.66 3.64 0.20
O 2.64 -4.16 1.12
N -2.28 2.82 -0.77
H -2.90 0.83 -0.67
H 3.06 -1.78 1.64
H -0.74 0.61 -0.30
H 1.37 -5.80 1.21
C -1.06 2.70 -0.16
H -3.65 4.19 -1.53
H -3.85 1.87 -1.73
H -2.24 1.30 -2.25

Rotational constants (GHz): 2.036, 0.223, 0.202

COC(=O)/C=C/C=C/C=C/Oc1ccccc1, C14H14O3

31
COC(=O)/C=C/C=C/C=C/Oc1ccccc1 C14H14O3
O -3.02 -4.18 -2.32
C 1.01 4.15 0.67
C 1.11 5.53 0.54
H 0.06 3.65 0.52
C 2.14 3.42 1.02
C 3.43 5.44 1.14
H 1.20 -0.28 1.73
C -0.42 -1.93 0.26
H -0.09 -2.38 1.19
C 2.31 6.18 0.77
H -3.89 -7.58 -1.23
C -3.75 -6.61 -1.71
C 3.35 4.06 1.26
H 0.23 6.10 0.27
H 4.21 3.46 1.54
C 1.25 1.35 0.42
C -1.28 -2.69 -0.60
C -1.71 -3.94 -0.33
H -0.34 -0.24 -0.98
H -1.61 -2.23 -1.52
H -3.29 -6.73 -2.68
C -0.00 -0.68 -0.05
H -1.42 -4.46 0.57
H -4.70 -6.10 -1.82
H 2.38 7.26 0.67
O -2.89 -5.87 -0.84
H 0.94 1.81 -0.51
H 4.38 5.94 1.33
C -2.59 -4.63 -1.28
C 0.86 0.12 0.79
O 2.13 2.06 1.18

Rotational constants (GHz): 2.521, 0.094, 0.091

COC(=O)/C=C/C=C\C=C/Oc1ccccc1, C14H14O3

31
COC(=O)/C=C/C=C\C=C/Oc1ccccc1 C14H14O3
C -0.22 2.40 -2.86
H 0.16 -1.04 -1.51
O -0.50 1.29 -2.11
C -0.50 1.42 -0.75
H -0.73 2.41 -0.38
O -0.24 -2.28 4.60
H 0.45 -2.98 -0.18
H 0.46 -4.19 1.99
H -0.40 0.55 1.11
C 0.32 4.56 -4.52
H 1.54 5.28 -2.92
C 0.88 4.49 -3.26
C -0.79 2.45 -4.13
H 0.22 -5.60 6.11
H -0.96 3.57 -5.94
H 0.52 5.40 -5.17
C -0.52 3.53 -4.95
C 0.19 -2.06 0.32
H -1.44 1.65 -4.44
C 0.03 -0.95 -0.44
C 0.21 -3.25 2.46
H -0.22 -1.23 2.30
C 0.03 -3.25 3.92
O 0.20 -4.48 4.43
H 0.76 -3.91 6.35
C 0.04 -2.12 1.75
C 0.04 -4.56 5.85
C -0.30 0.37 0.05
C 0.63 3.41 -2.42
H -0.97 -4.26 6.13
H 1.10 3.35 -1.44

Rotational constants (GHz): 2.439, 0.106, 0.103

COC(=O)/C=C/C=C\C=C\Oc1ccccc1, C14H14O3

31
COC(=O)/C=C/C=C\C=C\Oc1ccccc1 C14H14O3
O 3.75 -1.47 -2.61
C -5.80 -0.46 2.64
C 4.22 -0.36 -2.58
C -3.65 -1.55 2.69
C -3.94 0.48 1.43
C -5.27 0.52 1.82
H -1.48 1.35 1.76
C -1.12 0.46 1.26
H 2.39 2.71 -0.48
C 3.65 0.80 -1.86
H 4.18 1.74 -1.94
C -0.02 0.44 0.50
C -4.98 -1.51 3.07
H 6.86 -0.68 -4.38
C 2.52 0.66 -1.15
C 0.77 1.63 0.31
H 0.42 2.53 0.82
H 0.27 -0.49 0.04
H -5.90 1.33 1.47
H -6.84 -0.43 2.94
O -1.81 -0.68 1.51
H 6.22 -1.91 -3.26
C 5.97 -1.09 -3.93
H 2.07 -0.32 -1.13
H 5.29 -1.47 -4.70
H -3.54 1.24 0.76
H -5.38 -2.28 3.71
C -3.13 -0.55 1.88
O 5.36 -0.02 -3.21
C 1.90 1.74 -0.42
H -2.99 -2.35 3.02

Rotational constants (GHz): 1.624, 0.110, 0.105

COC(=O)/C=C/C=C/C=C/[SiH3], C8H12O2Si

23
COC(=O)/C=C/C=C/C=C/[SiH3] C8H12O2Si
H 0.58 -2.47 0.59
H -1.12 -0.60 0.79
C 2.50 -2.25 -0.45
H 4.02 -4.04 -1.62
H -2.75 1.23 0.94
C 0.80 -0.51 -0.22
C -0.46 0.04 0.22
H -4.82 2.81 1.41
C 3.96 -4.07 -0.53
H -4.89 4.29 -0.49
C -2.09 1.88 0.38
C -0.83 1.31 -0.05
O 2.71 -3.53 -0.09
C 1.20 -1.77 0.04
H 1.47 0.12 -0.78
Si -4.08 3.86 0.67
H -3.87 5.03 1.54
H 3.98 -5.09 -0.17
C -2.47 3.15 0.11
O 3.30 -1.60 -1.09
H -1.77 3.76 -0.46
H -0.16 1.95 -0.62
H 4.79 -3.49 -0.12

Rotational constants (GHz): 7.011, 0.197, 0.192